## Calculated bond dissociation enthalpies (gas phase, 298.15 K, some bonds left out, from a machine-learned potential, ±0.5 kcal/mol)

### COC(C)(O)C(=O)O

bond: radicals formed | bond dissociation enthalpy (kcal/mol)
- C-O: COC(C)(O)[C]=O + hydroxyl radical ([OH]) | 110.0
- O-H: COC(C)([O])C(=O)O + hydrogen atom ([H]) | 108.5
- C-H: [CH2]C(O)(OC)C(=O)O + hydrogen atom ([H]) | 103.7
- C-H: [CH2]OC(C)(O)C(=O)O + hydrogen atom ([H]) | 97.3
- C-O: CO[C](C)C(=O)O + hydroxyl radical ([OH]) | 89.8
- C-C: CO[C](C)O + O=[C]O | 87.1
- C-O: methyl radical ([CH3]) + CC([O])(O)C(=O)O | 85.3
- C-C: CO[C](O)C(=O)O + methyl radical ([CH3]) | 79.2
- C-O: methoxy radical (C[O]) + C[C](O)C(=O)O | 74.0

### CPc1ccccc1

- C-H: CPc1cc[c]cc1 + hydrogen atom ([H]) | 112.7
- C-H: CPc1c[c]ccc1 + hydrogen atom ([H]) | 112.3
- C-H: CPc1[c]cccc1 + hydrogen atom ([H]) | 111.8
- C-H: [CH2]Pc1ccccc1 + hydrogen atom ([H]) | 97.6
- C-P: C[PH] + phenyl radical ([c]1ccccc1) | 84.1
- P-H: C[P]c1ccccc1 + hydrogen atom ([H]) | 76.5
- C-P: methyl radical ([CH3]) + [PH]c1ccccc1 | 68.5

### COc1coc(Cl)n1

- C-H: COc1[c]oc(Cl)n1 + hydrogen atom ([H]) | 122.8
- C-O: methoxy radical (C[O]) + Clc1n[c]co1 | 107.8
- C-Cl: COc1co[c]n1 + chlorine atom ([Cl]) | 99.5
- C-H: [CH2]Oc1coc(Cl)n1 + hydrogen atom ([H]) | 98.5
- C-O: methyl radical ([CH3]) + [O]c1coc(Cl)n1 | 59.7